**Reaction enthalpies from bond strengths (calculated, isolated molecules, 298.15 K, bond dissociation enthalpies in kcal/mol, machine-learned potential, ±0.5 kcal/mol)**

CC(=O)Nc1cnccc1C + water (O) → CC(=O)Nc1cnccc1O + methane (C): ΔH 0.2 kcal/mol
  broken: C-C in CC(=O)Nc1cnccc1C 103.4, O-H in water (O) 118.6
  formed: C-O in CC(=O)Nc1cnccc1O 117.1, C-H in methane (C) 104.7